Bond lengths and angles (calculated, isolated molecules, atoms numbered as in the SMILES, hydrogens last)

**C=C[C@@H]1C[C@@](F)(S/C=C\c2ccccn2)CN1**

bond: length (Å)
- C1=C2: 1.332
- C2-C3: 1.495
- C3-C4: 1.543
- C4-C5: 1.533
- C5-F6: 1.403
- C5-S7: 1.802
- S7-C8: 1.742
- C8=C9: 1.345
- C9-C10: 1.455
- C10:C11: 1.400
- C11:C12: 1.384
- C12:C13: 1.391
- C13:C14: 1.389
- C14:N15: 1.333
- C5-C16: 1.533
- C16-N17: 1.458
- N17-C3: 1.473
- N15:C10: 1.341
- C1-H18: 1.081
- C1-H19: 1.080
- C2-H20: 1.084
- C3-H21: 1.095
- C4-H22: 1.089
- C4-H23: 1.089
- C8-H24: 1.081
- C9-H25: 1.082
- C11-H26: 1.081
- C12-H27: 1.081
- C13-H28: 1.080
- C14-H29: 1.083
- C16-H30: 1.091
- C16-H31: 1.087
- N17-H32: 1.016

angle: value (degrees)
- C1-C2-C3: 126.1
- C2-C3-C4: 117.1
- C2-C3-N17: 111.0
- C4-C3-N17: 106.3
- C3-C4-C5: 104.3
- C4-C5-F6: 108.2
- C4-C5-S7: 110.5
- C4-C5-C16: 104.2
- F6-C5-S7: 110.2
- F6-C5-C16: 106.6
- S7-C5-C16: 116.8
- C5-S7-C8: 98.1
- S7-C8-C9: 127.1
- C8-C9-C10: 125.7

**COc1nc(B(O)OCCO)c(S(C)(=O)=O)[nH]1**

bond: length (Å)
- C1-O2: 1.422
- O2-C3: 1.330
- C3:N4: 1.310
- N4:C5: 1.385
- C5-B6: 1.558
- B6-O7: 1.357
- B6-O8: 1.351
- O8-C9: 1.427
- C9-C10: 1.512
- C10-O11: 1.409
- C5:C12: 1.373
- C12-S13: 1.742
- S13-C14: 1.758
- S13=O15: 1.438
- S13=O16: 1.434
- C12:N17: 1.382
- N17:C3: 1.356
- C1-H18: 1.091
- C1-H19: 1.091
- C1-H20: 1.083
- O7-H21: 0.962
- C9-H22: 1.090
- C9-H23: 1.089
- C10-H24: 1.094
- C10-H25: 1.090
- O11-H26: 0.965
- C14-H27: 1.087
- C14-H28: 1.088
- C14-H29: 1.086
- N17-H30: 1.006

angle: value (degrees)
- C1-O2-C3: 116.0
- O2-C3-N4: 123.1
- O2-C3-N17: 124.2
- N4-C3-N17: 112.7
- C3-N4-C5: 105.6
- N4-C5-B6: 120.8
- N4-C5-C12: 109.1
- B6-C5-C12: 130.1
- C5-B6-O7: 120.3
- C5-B6-O8: 117.0
- O7-B6-O8: 122.7
- B6-O8-C9: 123.0
- O8-C9-C10: 108.2
- C9-C10-O11: 111.9